Calculated tautomeric equilibria (isolated molecules, 298.15 K, ±0.4 kcal/mol)

tautomer A	tautomer B	ΔH (A to B) (kcal/mol)	ΔG (A to B) (kcal/mol)
C=CCOC=C[N+](=O)[O-]	C=CCOC=C=[N+]([O-])O	39.0	38.4